Acidities, calculated (isolated molecules, 298.15 K, ±2 kJ/mol)

C=CC1CCC(O)C1:

ion formed: atom, deprotonation enthalpy (kJ/mol)
C=CC1CCC([O-])C1: O, 1555

C=CC1CCC(OC(C)=O)C1:

C=CC1CCC(OC([CH2-])=O)C1: C, 1549

CC(=O)C1CCC(C(C)C)C1:

[CH2-]C(=O)C1CCC(C(C)C)C1: C, 1529
CC(=O)[C-]1CCC(C(C)C)C1: C, 1536

CC(=O)C1CCC(F)C1:

[CH2-]C(=O)C1CCC(F)C1: C, 1516
CC(=O)[C-]1CCC(F)C1: C, 1527